Computed bond dissociation enthalpies of CC(C)(C)C(CS)C(=O)NCC(F)(F)F (gas phase, 298.15 K, machine-learned potential, ±0.6 kcal/mol)

bond: radicals formed | bond dissociation enthalpy (kcal/mol)
- C-C: methyl radical, [CH3] + C[C](C)C(CS)C(=O)NCC(F)(F)F | 85.5
- C-C: tert-butyl radical, C[C](C)C + O=C([CH]CS)NCC(F)(F)F | 79.1
- C-C: CC(C)(C)[CH]C(=O)NCC(F)(F)F + [CH2]S | 78.2
- C-S: [CH2]C(C(=O)NCC(F)(F)F)C(C)(C)C + sulfanyl radical, [SH] | 75.4
- C-C: CC(C)(C)[CH]CS + O=[C]NCC(F)(F)F | 87.9
- C-N: CC(C)(C)C([C]=O)CS + [NH]CC(F)(F)F | 98.9
- C-N: CC(C)(C)C(CS)C([NH])=O + [CH2]C(F)(F)F | 99.0
- C-C: [CH2]NC(=O)C(CS)C(C)(C)C + F[C](F)F | 92.9
- C-F: CC(C)(C)C(CS)C(=O)NC[C](F)F + fluorine atom, [F] | 128.0
- C-H: [CH2]C(C)(C)C(CS)C(=O)NCC(F)(F)F + hydrogen atom, [H] | 101.8
- C-H: CC(C)(C)[C](CS)C(=O)NCC(F)(F)F + hydrogen atom, [H] | 94.2
- C-H: CC(C)(C)C([CH]S)C(=O)NCC(F)(F)F + hydrogen atom, [H] | 93.9
- S-H: CC(C)(C)C(C[S])C(=O)NCC(F)(F)F + hydrogen atom, [H] | 87.5
- N-H: CC(C)(C)C(CS)C(=O)[N]CC(F)(F)F + hydrogen atom, [H] | 109.1
- C-H: CC(C)(C)C(CS)C(=O)N[CH]C(F)(F)F + hydrogen atom, [H] | 94.9